Bond dissociation enthalpy by substituent, calculated (gas phase, 298.15 K, ±0.5 kcal/mol):

substituent: molecule; product; bond dissociation enthalpy (kcal/mol)
- H: CC=C=CCF; C[C]=C=CCF + [H]; 87.5
- 2-hydroxyethyl: OCCCC=C=CCF; OCCC[C]=C=CCF + [H]; 87.7
- aminomethyl: NCCC=C=CCF; NCC[C]=C=CCF + [H]; 88.1
- methyl: CCC=C=CCF; CC[C]=C=CCF + [H]; 88.1
- phenyl: FCC=C=CCc1ccccc1; FCC=C=[C]Cc1ccccc1 + [H]; 88.8
- 2-oxopropyl: CC(=O)CCC=C=CCF; CC(=O)CC[C]=C=CCF + [H]; 90.2